**Proton affinities of 3-nitropyridine, O=[N+]([O-])c1cccnc1, computed (gas phase, 298.15 K, machine-learned potential, ±0.02 eV)**

ion formed: atom, proton affinity (eV)
O=[N+]([O-])c1ccc[nH+]c1: N, 9.038